## Computed reaction energies (isolated molecules, 298.15 K, machine-learned potential, ±4 kJ/mol)

reaction: reaction enthalpy (kJ/mol) | ΔG (kJ/mol)
C#CC1(N(C)c2ccnnc2)CCSC1 + ClCl -> C#CC1(N(C)c2cnnc(Cl)c2)CCSC1 + Cl: -127 | -124
C#CC1(N(C)c2ccnnc2)CCSC1 + ClCl -> C#CC1(N(C)c2ccnnc2)CSC(Cl)C1 + Cl: -115 | -113
C#CC1(N(C)c2ccnnc2)CCSC1 + OO -> C#CC1(N(C)c2ccnnc2)CCS(=O)C1 + O: -213 | -208
C#CC1(N(C)c2ccnnc2)CCSC1 + ClCl -> C#CC1(N(C)c2ccnnc2)CSCC1Cl + Cl: -118 | -115